Calculated conformers (gas phase, atoms numbered as in the SMILES, hydrogens last, ±0.4 kJ/mol):

FC(F)c1cncs1

conformer,shape,ΔE (kJ/mol)
1,F1-C2-C4-C5 -121°,0.0
2,F1-C2-C4-C5 -128°,3.1

NCc1cncs1

conformer,shape,ΔE (kJ/mol)
1,H8-N1-C2-C3 -178°; N1-C2-C3-C4 -135°,0.0
2,H8-N1-C2-C3 52°; N1-C2-C3-C4 -108°,1.0
3,H8-N1-C2-C3 -60°; N1-C2-C3-C4 -70°,7.7

O=C(O)Cc1cncs1

conformer,shape,ΔE (kJ/mol)
1,O1-C2-O3-H10 -1°; O1-C2-C4-C5 -21°; C2-C4-C5-C6 -131°,0.0
2,O1-C2-O3-H10 2°; O1-C2-C4-C5 -97°; C2-C4-C5-C6 -111°,1.9
3,O1-C2-O3-H10 177°; O1-C2-C4-C5 -154°; C2-C4-C5-C6 -100°,14.7
4,O1-C2-O3-H10 180°; O1-C2-C4-C5 -13°; C2-C4-C5-C6 -132°,22.8

O=Cc1cncs1

conformer,shape,ΔE (kJ/mol)
1,O1-C2-C3-C4 179°,0.0
2,O1-C2-C3-C4 0°,7.2

OB(O)c1cncs1

conformer,shape,ΔE (kJ/mol)
1,H9-O1-B2-O3 179°; O1-B2-O3-H10 0°; O1-B2-C4-C5 -1°,0.0
2,H9-O1-B2-O3 0°; O1-B2-O3-H10 179°; O1-B2-C4-C5 -1°,1.3
3,H9-O1-B2-O3 0°; O1-B2-O3-H10 0°; O1-B2-C4-C5 0°,9.0

OCCc1cncs1

conformer,shape,ΔE (kJ/mol)
1,H9-O1-C2-C3 -59°; O1-C2-C3-C4 62°; C2-C3-C4-C5 -93°,0.0
2,H9-O1-C2-C3 169°; O1-C2-C3-C4 -69°; C2-C3-C4-C5 -122°,3.2
3,H9-O1-C2-C3 179°; O1-C2-C3-C4 -180°; C2-C3-C4-C5 111°,4.5
4,H9-O1-C2-C3 -68°; O1-C2-C3-C4 -177°; C2-C3-C4-C5 -110°,5.6
5,H9-O1-C2-C3 -171°; O1-C2-C3-C4 65°; C2-C3-C4-C5 -104°,6.6